Isomers, calculated (isolated molecules, 298.15 K):

C7H15NO3 (±0.02 eV):

isomer,relative enthalpy (eV)
CC(C)(C)C[C@@H](O)C[N+](=O)[O-],2.177
COCC/C(=N\CCO)OC,0.994
CO/C(CCCO)=N/CCO,0.593
COC(=O)C[C@@H](O)CN(C)C,0.067
CC(=O)OC[C@@H](O)CN(C)C,0.000

C7H7NO2 (±0.009 eV):

isomer,relative enthalpy (eV)
C=C[C@@H]1C(=O)OC[C@@H]1C#N,0.039
C=C[C@@H]1C(=O)OC[C@H]1C#N,0.000

C16H29NOS (±0.013 eV):

isomer,relative enthalpy (eV)
CC(C)[C@@]12CNCC[C@@H]1CC[C@H]1SCCCC[C@H]1O2,0.132
CC(C)[C@@]12CNCC[C@@H]1CC[C@@H]1SCCCC[C@@H]1O2,0.080
CC(C)[C@@]12CNCC[C@@H]1CC[C@@H]1SCCCC[C@H]1O2,0.051
CC(C)[C@@]12CNCC[C@@H]1CC[C@H]1SCCCC[C@@H]1O2,0.000

C7H7NO2 (±0.02 eV):

isomer,relative enthalpy (eV)
N#CCC(=C=O)C[C@@H]1CO1,1.687
C#CCC(=C=O)CC(N)=O,1.362
CC#CC(=C=O)CC(N)=O,1.070
CC(=O)C(=C=O)CCC#N,0.000

C9H17N5O4 (±0.012 eV):

isomer,relative enthalpy (eV)
N#CN(N)[C@@H]1COC[C@H](CN)[C@]1(CCO)[N+](=O)[O-],0.113
N#CN(N)[C@@H]1COC[C@@H](CN)[C@]1(CCO)[N+](=O)[O-],0.098
N#CN(N)[C@@H]1COC[C@H](CN)[C@@]1(CCO)[N+](=O)[O-],0.006
N#CN(N)[C@@H]1COC[C@@H](CN)[C@@]1(CCO)[N+](=O)[O-],0.000

C19H27NOS2Si (±0.015 eV):

isomer,relative enthalpy (eV)
CCO/C(=C(\c1cccc2nscc12)[Si](C)(C)C)[C@@H]1CCCCS1,0.088
CCO/C(=C(/c1cccc2nscc12)[Si](C)(C)C)[C@@H]1CCCCS1,0.000